Enthalpies of isomers of C12H10N4O2 (computed, isolated molecules, 298.15 K, ±0.8 kcal/mol):

isomer: enthalpy above the lowest of these (kcal/mol)
C#Cc1cc(C(=O)OC)c2ncnnc2c1NC: 46.2
O=C(Nc1cccnn1)c1ccccc1/C=N/O: 32.4
CC(=O)c1nccnc1CC(=O)c1cnccn1: 0.0